Enthalpies of isomers of C9H16O3Si, computed (gas phase, 298.15 K, ±0.2 kcal/mol)

isomer: ΔH relative to the lowest isomer listed (kcal/mol)
C[Si](C)(C)/C=C/C(=O)CCC(=O)O: 0.0
C[Si](C)(C)/C=C\C(=O)CCC(=O)O: 0.3